Enthalpies of homolysis (computed, gas phase, 298.15 K, some bonds left out, machine-learned potential, ±0.5 kcal/mol):

**C=CC(SC=CCC(C)=O)C(N)=O**

bond	radicals formed	enthalpy of homolysis (kcal/mol)
C-C	[CH]=C + CC(=O)CC=CS[CH]C(N)=O	89.4
C-S	C=C[CH]C(N)=O + CC(=O)CC=C[S]	49.9
C-S	C=CC([S])C(N)=O + [CH]=CCC(C)=O	88.9
C-C	[CH]=CSC(C=C)C(N)=O + [CH2]C(C)=O	97.9
C-C	[CH2]C=CSC(C=C)C(N)=O + C[C]=O	68.5
C-C	C=CC(SC=CC[C]=O)C(N)=O + [CH3]	85.5
C-C	C=C[CH]SC=CCC(C)=O + N[C]=O	69.8
C-N	C=CC([C]=O)SC=CCC(C)=O + [NH2]	101.8
C-H	[CH]=CC(SC=CCC(C)=O)C(N)=O + [H]	111.4
C-H	C=[C]C(SC=CCC(C)=O)C(N)=O + [H]	109.4
C-H	C=C[C](SC=CCC(C)=O)C(N)=O + [H]	77.6
C-H	C=CC(S[C]=CCC(C)=O)C(N)=O + [H]	104.0
C-H	C=CC(SC=[C]CC(C)=O)C(N)=O + [H]	107.3
C-H	C=CC(SC=C[CH]C(C)=O)C(N)=O + [H]	81.0
C-H	[CH2]C(=O)CC=CSC(C=C)C(N)=O + [H]	98.7
N-H	C=CC(SC=CCC(C)=O)C([NH])=O + [H]	114.8

**CC(C)CC=Cc1cccc(N(C)C)c1**

bond	radicals formed	enthalpy of homolysis (kcal/mol)
C-C	[CH3] + C[CH]CC=Cc1cccc(N(C)C)c1	88.9
C-C	C[CH]C + [CH2]C=Cc1cccc(N(C)C)c1	69.3
C-C	[CH2]C(C)C + [CH]=Cc1cccc(N(C)C)c1	101.2
C-C	[CH]=CCC(C)C + CN(C)c1c[c]ccc1	116.3
C-N	CC(C)CC=Cc1c[c]ccc1 + C[N]C	94.2
C-N	C[N]c1cccc(C=CCC(C)C)c1 + [CH3]	69.6
C-H	[CH2]C(C)CC=Cc1cccc(N(C)C)c1 + [H]	101.6
C-H	C[C](C)CC=Cc1cccc(N(C)C)c1 + [H]	97.3
C-H	CC(C)[CH]C=Cc1cccc(N(C)C)c1 + [H]	81.6
C-H	CC(C)C[C]=Cc1cccc(N(C)C)c1 + [H]	107.6
C-H	CC(C)CC=[C]c1cccc(N(C)C)c1 + [H]	104.0
C-H	CC(C)CC=Cc1[c]ccc(N(C)C)c1 + [H]	113.0
C-H	CC(C)CC=Cc1c[c]cc(N(C)C)c1 + [H]	112.0
C-H	CC(C)CC=Cc1cc[c]c(N(C)C)c1 + [H]	111.4
C-H	[CH2]N(C)c1cccc(C=CCC(C)C)c1 + [H]	90.0
C-H	CC(C)CC=Cc1[c]c(N(C)C)ccc1 + [H]	110.6

**CC(C)c1cccc(NCF)c1**

bond	radicals formed	enthalpy of homolysis (kcal/mol)
C-C	[CH3] + C[CH]c1cccc(NCF)c1	77.0
C-C	C[CH]C + FCNc1c[c]ccc1	100.8
C-N	CC(C)c1c[c]ccc1 + [NH]CF	101.9
C-N	CC(C)c1cccc([NH])c1 + [CH2]F	80.5
C-F	[CH2]Nc1cccc(C(C)C)c1 + [F]	109.4
C-H	[CH2]C(C)c1cccc(NCF)c1 + [H]	101.5
C-H	C[C](C)c1cccc(NCF)c1 + [H]	87.0
C-H	CC(C)c1[c]ccc(NCF)c1 + [H]	113.1
C-H	CC(C)c1c[c]cc(NCF)c1 + [H]	112.5
C-H	CC(C)c1cc[c]c(NCF)c1 + [H]	113.2
N-H	CC(C)c1cccc([N]CF)c1 + [H]	91.8
C-H	CC(C)c1cccc(N[CH]F)c1 + [H]	98.6
C-H	CC(C)c1[c]c(NCF)ccc1 + [H]	112.2

**CS(=O)(=O)C1CC(CO)CO1**

bond	radicals formed	enthalpy of homolysis (kcal/mol)
C-S	[CH3] + O=[S](=O)C1CC(CO)CO1	70.8
C-S	C[S](=O)=O + OCC1C[CH]OC1	68.8
C-C	CS(=O)(=O)C1C[CH]CO1 + [CH2]O	86.0
C-O	[CH2]C1COC(S(C)(=O)=O)C1 + [OH]	94.7
C-H	[CH2]S(=O)(=O)C1CC(CO)CO1 + [H]	104.9
C-H	CS(=O)(=O)[C]1CC(CO)CO1 + [H]	94.5
C-H	CS(=O)(=O)C1[CH]C(CO)CO1 + [H]	97.0
C-H	CS(=O)(=O)C1C[C](CO)CO1 + [H]	96.0
C-H	CS(=O)(=O)C1CC([CH]O)CO1 + [H]	92.2
O-H	CS(=O)(=O)C1CC(C[O])CO1 + [H]	105.7
C-H	CS(=O)(=O)C1CC(CO)[CH]O1 + [H]	95.8

**CP(C)CC(=O)Br**

bond	radicals formed	enthalpy of homolysis (kcal/mol)
C-P	[CH3] + C[P]CC(=O)Br	74.9
C-P	C[P]C + [CH2]C(=O)Br	70.3
C-Br	CP(C)C[C]=O + [Br]	69.5
C-H	[CH2]P(C)CC(=O)Br + [H]	98.3
C-H	CP(C)[CH]C(=O)Br + [H]	88.8

**C=CCOCC=CC(=O)O**

bond	radicals formed	enthalpy of homolysis (kcal/mol)
C-C	[CH]=C + [CH2]OCC=CC(=O)O	97.3
C-O	[CH2]C=C + [O]CC=CC(=O)O	71.3
C-O	C=CC[O] + [CH2]C=CC(=O)O	69.3
C-C	[CH2]OCC=C + [CH]=CC(=O)O	99.8
C-C	[CH]=CCOCC=C + O=[C]O	105.9
C-O	C=CCOCC=C[C]=O + [OH]	108.8
C-H	[CH]=CCOCC=CC(=O)O + [H]	111.5
C-H	C=[C]COCC=CC(=O)O + [H]	109.1
C-H	C=C[CH]OCC=CC(=O)O + [H]	82.4
C-H	C=CCO[CH]C=CC(=O)O + [H]	77.1
C-H	C=CCOC[C]=CC(=O)O + [H]	111.6
C-H	C=CCOCC=[C]C(=O)O + [H]	114.0
O-H	C=CCOCC=CC([O])=O + [H]	109.3

**CCc1ccnc(CC)c1**

bond	radicals formed	enthalpy of homolysis (kcal/mol)
C-C	[CH3] + [CH2]c1ccnc(CC)c1	78.6
C-C	[CH2]C + CCc1c[c]ccn1	102.1
C-C	CCc1c[c]ncc1 + [CH2]C	98.8
C-C	[CH2]c1cc(CC)ccn1 + [CH3]	79.0
C-H	[CH2]Cc1ccnc(CC)c1 + [H]	101.8
C-H	C[CH]c1ccnc(CC)c1 + [H]	88.0
C-H	CCc1[c]cnc(CC)c1 + [H]	113.4
C-H	CCc1c[c]nc(CC)c1 + [H]	106.8
C-H	C[CH]c1cc(CC)ccn1 + [H]	87.7
C-H	[CH2]Cc1cc(CC)ccn1 + [H]	101.8
C-H	CCc1[c]c(CC)ncc1 + [H]	112.6